# Electron affinities of radicals, calculated (gas phase, 298.15 K, ±2 kJ/mol)

radical	anion	electron affinity (kJ/mol)
CSC1CC[N]CNC(Cc2ccccc2)C1	CSC1CC[N-]CNC(Cc2ccccc2)C1	127
CSC1CCNC[N]C(Cc2ccccc2)C1	CSC1CCNC[N-]C(Cc2ccccc2)C1	136
[CH2]C(=O)C1CCCC1N[N+](=O)[O-]	[CH2-]C(=O)C1CCCC1N[N+](=O)[O-]	264
CC(=O)[C]1CCCC1N[N+](=O)[O-]	CC(=O)[C-]1CCCC1N[N+](=O)[O-]	238
CC([CH]C(N)=O)C(C)(C)C	CC([CH-]C(N)=O)C(C)(C)C	152
CC(CC([NH])=O)C(C)(C)C	CC(CC([NH-])=O)C(C)(C)C	278